Geometry of CSC[C@@H](O)[C@@H](O)CCO, C6H14O3S (calculated, isolated molecules, Å, at the energy minimum)

Rotational constants (GHz): 2.400, 0.488, 0.463

24
C6H14O3S
C 0.574 -0.944 -1.019
C 0.606 -0.505 0.440
H -0.112 3.392 -0.399
H 0.761 -4.638 -0.617
H -0.645 -3.592 -0.874
O 1.055 1.815 -0.026
H -0.048 -1.153 1.035
C 0.151 0.937 0.635
H 0.326 -3.445 0.613
H -1.937 0.529 0.627
C -1.690 2.651 0.414
H 2.362 -1.309 0.553
C 0.357 -3.642 -0.456
H 0.186 1.134 1.713
H 1.937 1.555 0.261
H -0.452 -1.044 -1.371
C -1.250 1.221 0.132
H -1.309 1.046 -0.943
H -1.516 2.884 1.471
O -1.052 3.595 -0.421
H -2.758 2.752 0.226
S 1.451 -2.494 -1.313
O 1.927 -0.546 0.956
H 1.078 -0.199 -1.635